Bond dissociation enthalpy by substituent (calculated, gas phase, 298.15 K, ±2 kJ/mol):

{"substituent": "4-cyanophenyl", "molecule": "CCCSCc1ccc(C#N)cc1", "product": "CCCS[CH]c1ccc(C#N)cc1 + [H]", "bond_dissociation_enthalpy_kj_per_mol": 344}
{"substituent": "phenyl", "molecule": "CCCSCc1ccccc1", "product": "CCCS[CH]c1ccccc1 + [H]", "bond_dissociation_enthalpy_kj_per_mol": 351}
{"substituent": "formyl", "molecule": "CCCSCC=O", "product": "CCCS[CH]C=O + [H]", "bond_dissociation_enthalpy_kj_per_mol": 352}
{"substituent": "acetyl", "molecule": "CCCSCC(C)=O", "product": "CCCS[CH]C(C)=O + [H]", "bond_dissociation_enthalpy_kj_per_mol": 355}
{"substituent": "carboxy", "molecule": "CCCSCC(=O)O", "product": "CCCS[CH]C(=O)O + [H]", "bond_dissociation_enthalpy_kj_per_mol": 355}
{"substituent": "amino", "molecule": "CCCSCN", "product": "CCCS[CH]N + [H]", "bond_dissociation_enthalpy_kj_per_mol": 374}
{"substituent": "mercapto", "molecule": "CCCSCS", "product": "CCCS[CH]S + [H]", "bond_dissociation_enthalpy_kj_per_mol": 376}
{"substituent": "methylthio", "molecule": "CCCSCSC", "product": "CCCS[CH]SC + [H]", "bond_dissociation_enthalpy_kj_per_mol": 378}
{"substituent": "chloro", "molecule": "CCCSCCl", "product": "CCCS[CH]Cl + [H]", "bond_dissociation_enthalpy_kj_per_mol": 384}
{"substituent": "bromo", "molecule": "CCCSCBr", "product": "CCCS[CH]Br + [H]", "bond_dissociation_enthalpy_kj_per_mol": 387}
{"substituent": "benzyl", "molecule": "CCCSCCc1ccccc1", "product": "CCCS[CH]Cc1ccccc1 + [H]", "bond_dissociation_enthalpy_kj_per_mol": 390}
{"substituent": "trifluoromethyl", "molecule": "CCCSCC(F)(F)F", "product": "CCCS[CH]C(F)(F)F + [H]", "bond_dissociation_enthalpy_kj_per_mol": 391}

{"substituent": "formyl", "molecule": "CC(COc1ccccc1)OC(=O)CC=O", "product": "[CH2]C(COc1ccccc1)OC(=O)CC=O + [H]", "bond_dissociation_enthalpy_kj_per_mol": 432}
{"substituent": "dihydroxyboryl", "molecule": "CC(COc1ccccc1)OC(=O)CB(O)O", "product": "[CH2]C(COc1ccccc1)OC(=O)CB(O)O + [H]", "bond_dissociation_enthalpy_kj_per_mol": 432}
{"substituent": "bromo", "molecule": "CC(COc1ccccc1)OC(=O)CBr", "product": "[CH2]C(COc1ccccc1)OC(=O)CBr + [H]", "bond_dissociation_enthalpy_kj_per_mol": 432}
{"substituent": "2-hydroxyethyl", "molecule": "CC(COc1ccccc1)OC(=O)CCCO", "product": "[CH2]C(COc1ccccc1)OC(=O)CCCO + [H]", "bond_dissociation_enthalpy_kj_per_mol": 433}
{"substituent": "H", "molecule": "CC(=O)OC(C)COc1ccccc1", "product": "[CH2]C(COc1ccccc1)OC(C)=O + [H]", "bond_dissociation_enthalpy_kj_per_mol": 434}
{"substituent": "trifluoromethyl", "molecule": "CC(COc1ccccc1)OC(=O)CC(F)(F)F", "product": "[CH2]C(COc1ccccc1)OC(=O)CC(F)(F)F + [H]", "bond_dissociation_enthalpy_kj_per_mol": 434}

{"substituent": "formyl", "molecule": "CC(=O)NCOC(=O)NCC=O", "product": "CC(=O)NCOC(=O)N[CH]C=O + [H]", "bond_dissociation_enthalpy_kj_per_mol": 335}
{"substituent": "methoxycarbonyl", "molecule": "COC(=O)CNC(=O)OCNC(C)=O", "product": "COC(=O)[CH]NC(=O)OCNC(C)=O + [H]", "bond_dissociation_enthalpy_kj_per_mol": 347}
{"substituent": "phenyl", "molecule": "CC(=O)NCOC(=O)NCc1ccccc1", "product": "CC(=O)NCOC(=O)N[CH]c1ccccc1 + [H]", "bond_dissociation_enthalpy_kj_per_mol": 348}
{"substituent": "carboxy", "molecule": "CC(=O)NCOC(=O)NCC(=O)O", "product": "CC(=O)NCOC(=O)N[CH]C(=O)O + [H]", "bond_dissociation_enthalpy_kj_per_mol": 351}
{"substituent": "aminomethyl", "molecule": "CC(=O)NCOC(=O)NCCN", "product": "CC(=O)NCOC(=O)N[CH]CN + [H]", "bond_dissociation_enthalpy_kj_per_mol": 388}
{"substituent": "mercapto", "molecule": "CC(=O)NCOC(=O)NCS", "product": "CC(=O)NCOC(=O)N[CH]S + [H]", "bond_dissociation_enthalpy_kj_per_mol": 389}
{"substituent": "methyl", "molecule": "CCNC(=O)OCNC(C)=O", "product": "C[CH]NC(=O)OCNC(C)=O + [H]", "bond_dissociation_enthalpy_kj_per_mol": 391}
{"substituent": "amino", "molecule": "CC(=O)NCOC(=O)NCN", "product": "CC(=O)NCOC(=O)N[CH]N + [H]", "bond_dissociation_enthalpy_kj_per_mol": 394}
{"substituent": "isopropyl", "molecule": "CC(=O)NCOC(=O)NCC(C)C", "product": "CC(=O)NCOC(=O)N[CH]C(C)C + [H]", "bond_dissociation_enthalpy_kj_per_mol": 396}
{"substituent": "tert-butyl", "molecule": "CC(=O)NCOC(=O)NCC(C)(C)C", "product": "CC(=O)NCOC(=O)N[CH]C(C)(C)C + [H]", "bond_dissociation_enthalpy_kj_per_mol": 399}
{"substituent": "ethyl", "molecule": "CCCNC(=O)OCNC(C)=O", "product": "CC[CH]NC(=O)OCNC(C)=O + [H]", "bond_dissociation_enthalpy_kj_per_mol": 402}
{"substituent": "acetoxy", "molecule": "CC(=O)NCOC(=O)NCOC(C)=O", "product": "CC(=O)NCOC(=O)N[CH]OC(C)=O + [H]", "bond_dissociation_enthalpy_kj_per_mol": 417}